## Conformers, calculated (isolated molecules, atoms numbered as in the SMILES, hydrogens last, from a machine-learned potential, ±0.004 eV)

### CC(=O)N1CC[C@@](Oc2nnn(CO)n2)(N(C)C)[C@@]1(F)[C@@H](S)CO

conformer,shape,ΔE (eV)
1,C1-C2-N4-C5 176°; C6-C7-O8-C9 -42°; C7-O8-C9-N10 86°; N11-N12-C13-O14 -130°; N12-C13-O14-H34 51°; hydrogen bond O14-H···O3 1.89 Å,0.000
2,C1-C2-N4-C5 169°; C6-C7-O8-C9 -30°; C7-O8-C9-N10 90°; N11-N12-C13-O14 -47°; N12-C13-O14-H34 63°,0.029
3,C1-C2-N4-C5 3°; C6-C7-O8-C9 54°; C7-O8-C9-N10 23°; N11-N12-C13-O14 -110°; N12-C13-O14-H34 -70°,0.029
4,C1-C2-N4-C5 171°; C6-C7-O8-C9 60°; C7-O8-C9-N10 13°; N11-N12-C13-O14 -87°; N12-C13-O14-H34 72°,0.090
5,C1-C2-N4-C5 -177°; C6-C7-O8-C9 66°; C7-O8-C9-N10 104°; N11-N12-C13-O14 -108°; N12-C13-O14-H34 -75°,0.095

### CC(=O)N1CC[C@@](Oc2nnn(CO)n2)(N(C)C)[C@@]1(F)[C@H](S)CO

conformer,shape,ΔE (eV)
1,C1-C2-N4-C5 7°; C6-C7-O8-C9 46°; C7-O8-C9-N10 48°; N11-N12-C13-O14 103°; N12-C13-O14-H34 70°; hydrogen bond O24-H···N16 1.84 Å,0.000
2,C1-C2-N4-C5 10°; C6-C7-O8-C9 60°; C7-O8-C9-N10 -75°; N11-N12-C13-O14 109°; N12-C13-O14-H34 74°; hydrogen bond O24-H···N16 1.87 Å,0.041
3,C1-C2-N4-C5 2°; C6-C7-O8-C9 54°; C7-O8-C9-N10 34°; N11-N12-C13-O14 106°; N12-C13-O14-H34 68°,0.091
4,C1-C2-N4-C5 170°; C6-C7-O8-C9 50°; C7-O8-C9-N10 67°; N11-N12-C13-O14 -85°; N12-C13-O14-H34 73°,0.121
5,C1-C2-N4-C5 170°; C6-C7-O8-C9 57°; C7-O8-C9-N10 24°; N11-N12-C13-O14 86°; N12-C13-O14-H34 -72°,0.179

### CC(=O)N1CC[C@@](Oc2nnn(CO)n2)(N(C)C)[C@]1(F)[C@H](S)CO

conformer,shape,ΔE (eV)
1,C1-C2-N4-C5 5°; C6-C7-O8-C9 74°; C7-O8-C9-N10 -70°; N11-N12-C13-O14 109°; N12-C13-O14-H34 72°; hydrogen bond O24-H···O3 1.75 Å,0.000
2,C1-C2-N4-C5 3°; C6-C7-O8-C9 73°; C7-O8-C9-N10 -71°; N11-N12-C13-O14 -88°; N12-C13-O14-H34 71°,0.067
3,C1-C2-N4-C5 1°; C6-C7-O8-C9 75°; C7-O8-C9-N10 107°; N11-N12-C13-O14 93°; N12-C13-O14-H34 -71°,0.244
4,C1-C2-N4-C5 -19°; C6-C7-O8-C9 -56°; C7-O8-C9-N10 61°; N11-N12-C13-O14 50°; N12-C13-O14-H34 -65°; hydrogen bond O24-H···N16 1.87 Å,0.315
5,C1-C2-N4-C5 -164°; C6-C7-O8-C9 59°; C7-O8-C9-N10 11°; N11-N12-C13-O14 105°; N12-C13-O14-H34 70°,0.346